Computed conformers (gas phase, atoms numbered as in the SMILES, hydrogens last, ±0.1 kcal/mol):

O=S(=O)(N[C@@H]1CCCN1/C=N/O)c1ncc(C(F)F)[nH]1

| conformer | shape | ΔE (kcal/mol) |
| --- | --- | --- |
| 1 | O1-S2-N4-C5 174°; S2-N4-C5-C6 -108°; C8-N9-C10-N11 -12°; C10-N11-O12-H30 -180°; O1-S2-C13-N14 167° | 0.00 |
| 2 | O1-S2-N4-C5 41°; S2-N4-C5-C6 -106°; C8-N9-C10-N11 -13°; C10-N11-O12-H30 -179°; O1-S2-C13-N14 -62° | 1.11 |
| 3 | O1-S2-N4-C5 -175°; S2-N4-C5-C6 -96°; C8-N9-C10-N11 -9°; C10-N11-O12-H30 179°; O1-S2-C13-N14 79° | 1.34 |
| 4 | O1-S2-N4-C5 57°; S2-N4-C5-C6 -64°; C8-N9-C10-N11 -175°; C10-N11-O12-H30 178°; O1-S2-C13-N14 -50°; hydrogen bond N4-H···N11 2.13 Å | 1.57 |
| 5 | O1-S2-N4-C5 -145°; S2-N4-C5-C6 -67°; C8-N9-C10-N11 -157°; C10-N11-O12-H30 -180°; O1-S2-C13-N14 179°; hydrogen bond N4-H···N11 2.21 Å | 1.66 |

O=S(=O)(N[C@@H]1CCCN1/C=N\O)c1ncc(C(F)F)[nH]1

| conformer | shape | ΔE (kcal/mol) |
| --- | --- | --- |
| 1 | O1-S2-N4-C5 178°; S2-N4-C5-C6 59°; C8-N9-C10-N11 176°; C10-N11-O12-H30 -173°; O1-S2-C13-N14 164°; hydrogen bond N4-H···O12 2.08 Å | 0.00 |
| 2 | O1-S2-N4-C5 166°; S2-N4-C5-C6 -110°; C8-N9-C10-N11 -42°; C10-N11-O12-H30 -178°; O1-S2-C13-N14 173° | 1.22 |
| 3 | O1-S2-N4-C5 -1°; S2-N4-C5-C6 -70°; C8-N9-C10-N11 171°; C10-N11-O12-H30 -170°; O1-S2-C13-N14 82°; hydrogen bond N20-H···O12 1.84 Å | 1.32 |
| 4 | O1-S2-N4-C5 49°; S2-N4-C5-C6 -97°; C8-N9-C10-N11 -39°; C10-N11-O12-H30 -177°; O1-S2-C13-N14 -158° | 2.02 |

O=S(=O)(N[C@@H]1CCCNC1)[C@H]1CC[C@@H](Cl)C1

| conformer | shape | ΔE (kcal/mol) |
| --- | --- | --- |
| 1 | O1-S2-N4-C5 1°; S2-N4-C5-C6 -75°; O1-S2-C11-C12 -172°; N4 on C5 axial | 0.00 |
| 2 | O1-S2-N4-C5 -139°; S2-N4-C5-C6 -143°; O1-S2-C11-C12 71°; N4 on C5 axial | 0.10 |
| 3 | O1-S2-N4-C5 -154°; S2-N4-C5-C6 -148°; O1-S2-C11-C12 -47°; N4 on C5 axial | 0.29 |
| 4 | O1-S2-N4-C5 44°; S2-N4-C5-C6 -129°; O1-S2-C11-C12 68°; N4 on C5 axial | 0.74 |
| 5 | O1-S2-N4-C5 137°; S2-N4-C5-C6 -82°; O1-S2-C11-C12 51°; N4 on C5 equatorial | 1.46 |

O=S(=O)(N[C@@H]1CCCNC1)[C@@H]1CCC[C@H](Br)C1

| conformer | shape | ΔE (kcal/mol) |
| --- | --- | --- |
| 1 | O1-S2-N4-C5 -143°; S2-N4-C5-C6 -157°; O1-S2-C11-C12 -173°; N4 on C5 equatorial; S2 on C11 equatorial; Br16 on C15 equatorial | 0.00 |
| 2 | O1-S2-N4-C5 20°; S2-N4-C5-C6 -86°; O1-S2-C11-C12 -179°; N4 on C5 equatorial; S2 on C11 equatorial; Br16 on C15 equatorial | 0.23 |
| 3 | O1-S2-N4-C5 175°; S2-N4-C5-C6 179°; O1-S2-C11-C12 170°; N4 on C5 equatorial; S2 on C11 equatorial; Br16 on C15 equatorial | 3.43 |
| 4 | O1-S2-N4-C5 49°; S2-N4-C5-C6 95°; O1-S2-C11-C12 -178°; N4 on C5 equatorial; S2 on C11 equatorial; Br16 on C15 equatorial | 3.82 |
| 5 | O1-S2-N4-C5 -145°; S2-N4-C5-C6 -153°; O1-S2-C11-C12 -48° | 6.02 |

O=S(=O)(N[C@@H]1CCCNC1)[C@H]1CCC[C@@H](Br)C1

| conformer | shape | ΔE (kcal/mol) |
| --- | --- | --- |
| 1 | O1-S2-N4-C5 -153°; S2-N4-C5-C6 -157°; O1-S2-C11-C12 -50°; N4 on C5 equatorial; S2 on C11 equatorial; Br16 on C15 equatorial | 0.00 |
| 2 | O1-S2-N4-C5 -123°; S2-N4-C5-C6 -82°; O1-S2-C11-C12 61°; N4 on C5 equatorial; S2 on C11 equatorial; Br16 on C15 equatorial | 1.18 |
| 3 | O1-S2-N4-C5 55°; S2-N4-C5-C6 -58°; O1-S2-C11-C12 -167°; N4 on C5 equatorial; S2 on C11 equatorial; Br16 on C15 equatorial | 3.01 |
| 4 | O1-S2-N4-C5 -9°; S2-N4-C5-C6 -152°; O1-S2-C11-C12 -66° | 6.56 |
| 5 | O1-S2-N4-C5 141°; S2-N4-C5-C6 -84°; O1-S2-C11-C12 171° | 6.64 |

O=S(=O)(N[C@@H]1CCCN[C@@H]2CCOC[C@@H]21)[C@@H]1CNCCC[C@@H]1F

| conformer | shape | ΔE (kcal/mol) |
| --- | --- | --- |
| 1 | O1-S2-N4-C5 5°; S2-N4-C5-C6 -69°; O1-S2-C16-C17 84°; hydrogen bond N4-H···N9 2.09 Å | 0.00 |
| 2 | O1-S2-N4-C5 -135°; S2-N4-C5-C6 -131°; O1-S2-C16-C17 -158°; hydrogen bond N4-H···N9 2.10 Å; hydrogen bond N18-H···O3 2.16 Å | 1.35 |
| 3 | O1-S2-N4-C5 -42°; S2-N4-C5-C6 -107°; O1-S2-C16-C17 -50°; N9 on C10 equatorial; C5 on C15 axial | 3.65 |
| 4 | O1-S2-N4-C5 -144°; S2-N4-C5-C6 -148°; O1-S2-C16-C17 -61° | 4.54 |
| 5 | O1-S2-N4-C5 52°; S2-N4-C5-C6 -58°; O1-S2-C16-C17 -38°; N9 on C10 equatorial; C5 on C15 axial; hydrogen bond N4-H···O13 1.96 Å | 4.58 |